**Calculated geometry (gas phase, Å, at the energy minimum)**

36
C14H15NO4S2
C 0.6195 -2.0215 -1.2850
H -3.0881 0.3776 2.1487
H 0.8994 -2.6162 0.7603
C 1.4846 1.7130 1.8223
H 2.7684 -0.0877 -3.0595
C 2.7831 3.0049 0.5316
H 3.2786 2.8101 2.6319
C 1.0275 1.7198 0.5455
H 3.0209 -1.3775 1.0172
C 3.0314 -0.6536 -1.0045
H -1.6977 -0.1616 -1.5220
C -3.8713 0.0147 1.4912
H -4.0028 -1.0594 1.5886
H 3.4758 3.6608 0.0405
C 2.3612 -0.6375 -2.2225
C 1.1528 -1.3132 -2.3625
C -1.8757 -0.4264 -0.4766
H 1.0548 1.1757 2.6446
S -3.4548 0.3949 -0.1786
N -0.0123 1.0938 -0.1198
O -3.2037 1.8025 -0.2832
C 2.6429 2.5620 1.8010
H 0.6135 -1.2909 -3.2997
H 3.9578 -0.1093 -0.8879
C 1.3092 -2.0615 -0.0724
O 1.7888 2.4929 -0.2602
O -0.7598 -0.1497 1.6220
O -4.4163 -0.2318 -1.0373
S -0.9324 -2.8507 -1.4941
H -2.9857 -2.2746 -0.5586
H -1.7379 -2.2136 0.7061
H -0.1184 1.3153 -1.0949
C -0.8280 0.1753 0.4493
C -1.9763 -1.9400 -0.3201
C 2.5035 -1.3658 0.0685
H -4.8127 0.5295 1.6699

Structure: CS(=O)(=O)[C@H](CSc1ccccc1)C(=O)Nc1ccco1

38
C13H15N3O6S
H 0.5854 1.4176 0.3830
C 0.2295 0.3173 2.5460
C -0.3964 1.7348 0.7500
H -3.4131 -0.1801 0.0563
S -0.1058 3.4356 1.2968
C 0.2467 -2.2876 -3.0157
C -1.6507 3.9406 1.9867
N -1.8264 -2.3165 -1.8008
O 1.0885 -3.0735 -0.4357
C 3.1984 -2.3882 -0.5006
H 0.1818 -1.9443 -4.0471
H -1.4570 4.9118 2.4360
H 0.0258 -3.3545 -2.9787
C -0.7656 -1.5874 -2.1475
N 1.6369 -3.3796 0.8013
C -0.5850 -0.2656 -1.7369
H -1.1331 2.3814 -1.1473
O 2.4946 -1.4842 -3.2426
H 0.9327 1.0681 2.8948
H 0.2868 0.2960 -2.0534
C -2.6194 -0.5361 -0.5876
O -0.8276 0.9460 1.8235
C 2.0330 -2.4818 -1.1916
H -0.2720 -0.1717 3.3778
C -1.5417 0.2895 -0.9140
H -2.3927 4.0314 1.1992
O 0.9472 -0.5739 1.7569
O 0.8514 3.3835 2.3648
C 1.6644 -2.0390 -2.5561
C -1.4293 1.6813 -0.3667
N -2.7652 -1.7819 -1.0241
O 0.1618 4.2191 0.1250
C 2.8811 -2.9708 0.7486
H 0.4525 -1.3923 1.6513
H 3.5045 -3.0994 1.6167
H 4.1232 -1.9614 -0.8395
H -1.9486 3.2211 2.7438
H -2.3966 1.9946 0.0276

Structure: CS(=O)(=O)[C@H](Cc1cnnc(CC(=O)c2ccno2)c1)OCO

32
C10H10FN5O4S2
H 1.3313 -1.4358 -3.6576
C 0.9854 -1.7207 0.0340
N 1.5624 -3.4110 1.6542
F -1.1914 -1.9680 -0.8037
C -0.6667 2.7152 -1.5081
O 1.2526 -1.5853 -2.7057
O 0.5975 2.3091 0.7406
N -3.2312 2.7656 2.9418
N 2.8166 -2.9707 1.6978
S -2.0496 1.6543 3.3826
C 0.1924 -0.8969 -2.2924
C 3.1634 -1.9438 0.9266
H -0.0717 0.0806 1.8570
C -0.1082 -1.0849 -0.7945
C -1.9065 1.1488 1.7721
N -3.4514 2.7206 1.6870
O -0.5308 -0.2540 -3.0026
H -1.5627 2.9596 -0.9439
H -0.3063 -3.2428 0.8682
H -1.4776 -0.8916 1.4345
C 0.6836 -2.8132 0.8528
C -0.9928 0.0744 1.2768
H -0.0681 3.6016 -1.7067
H 4.1989 -1.6445 1.0045
O 1.4730 1.2593 -1.3260
H -1.6122 0.3987 -0.7645
C -0.6908 0.2158 -0.2118
N -2.7194 1.8140 0.9900
S 0.3535 1.6767 -0.5228
H 2.6322 -0.4427 -0.5244
H -0.8972 2.1846 -2.4282
C 2.2918 -1.2734 0.0723

Structure: CS(=O)(=O)[C@H](Cc1nnns1)[C@@](F)(C(=O)O)c1ccnnc1

32
C9H11ClF5NO4S
C -2.0017 0.0389 1.7368
C -0.3845 1.9026 2.4096
C -0.5009 -1.5568 0.9516
C -0.0665 -2.8321 1.6401
S 1.3785 0.1517 -3.2529
H -0.5381 0.0198 3.2991
F 0.8824 2.1507 2.7706
H -0.4231 -1.7041 -0.1264
N 0.9552 0.3763 0.2993
C -0.2184 0.0354 -3.9880
H 1.9380 0.5831 0.3527
F 0.0360 -2.6282 2.9818
F 1.1664 -3.1814 1.1967
F -1.1777 2.4385 3.3449
H -0.4620 0.9893 -4.4467
C -0.6344 0.4231 2.2910
O -1.8384 -1.3185 1.3429
C 0.3560 -0.3546 1.4004
O 1.6906 -1.0869 -2.6072
C 1.1343 1.3842 -1.9203
O 2.2733 0.7295 -4.2040
Cl 2.7288 1.9621 -1.4404
H 0.5717 2.2171 -2.3340
H -2.7854 0.0694 2.4886
H -0.9449 -0.2444 -3.2327
F -0.6120 2.5733 1.2763
H -0.1139 -0.7352 -4.7492
H -2.2703 0.6564 0.8817
O -0.8817 0.5555 -1.0249
H 1.1919 -0.6981 2.0031
C 0.3072 0.7395 -0.8145
H -0.7565 -3.6561 1.4740

Structure: CS(=O)(=O)[C@H](Cl)C(=O)N[C@H]1[C@@H](C(F)(F)F)CO[C@@H]1C(F)F

32
C9H11ClF5NO4S
H -1.3275 -2.1649 -1.6310
H 2.2007 2.6613 0.6455
C -1.0004 -1.6825 -0.7009
F 1.2613 -1.8643 -1.2136
H -2.9607 0.1626 -1.7431
N -0.2124 0.4882 0.1358
H -0.4225 0.3570 1.1125
C -3.0694 -1.1300 0.0111
O 3.8766 1.1576 2.3075
F -4.2253 1.6052 -0.1560
S 2.9971 0.5298 1.3744
H -3.5839 -0.8813 0.9347
Cl 0.8137 2.0575 2.4496
C -2.5312 0.1080 -0.7444
H 4.2222 1.2649 -0.4942
O 1.2206 1.4726 -1.3351
O -1.9257 -1.9080 0.3418
C -2.9034 1.4059 -0.0736
H 0.6671 -1.9950 0.6873
H -3.7384 -1.7058 -0.6302
C 1.7037 1.7481 0.9593
O 2.3240 -0.6892 1.7142
F -2.5923 1.4222 1.2298
C 0.8563 1.2354 -0.1977
C -1.0141 -0.1610 -0.8738
F -2.3031 2.4507 -0.6452
C 3.8462 0.3052 -0.1519
C 0.3305 -2.2766 -0.3066
H -0.6198 0.1595 -1.8333
H 4.6700 -0.3630 0.0914
F 0.2608 -3.6247 -0.3845
H 3.1794 -0.1452 -0.8800

Structure: CS(=O)(=O)[C@H](Cl)C(=O)N[C@H]1[C@@H](C(F)F)OC[C@H]1C(F)(F)F

37
C14H16F2N2O2S
H 1.9232 -1.6582 1.5624
S -1.1701 0.5078 2.2548
H 1.1872 -2.4792 -2.5817
N 0.8068 4.0747 -3.7532
H -0.1352 -2.9677 1.3046
H 0.0214 5.0028 -0.7446
C 0.8217 -1.9194 -1.7194
F -1.8038 -1.9268 2.7574
C -0.1639 -1.8983 1.0598
C 0.3287 2.9373 -1.2820
H -1.7960 1.9035 3.9642
H 0.1381 2.5318 -0.2979
O -0.0245 1.2424 1.8047
C 0.6479 2.1191 -2.3530
C -0.5888 -2.4112 -1.3595
H -2.1126 -2.0699 0.1342
C 0.2674 4.3048 -1.5325
H 1.1345 2.1885 -4.4590
C -1.1195 -1.7011 -0.1203
H 2.7656 -1.8149 -0.7691
H 1.8137 -3.2351 -0.3486
C 1.7603 -2.1578 -0.5266
C 0.7352 0.7021 -2.2188
C 1.2600 -1.4458 0.7251
C -0.6931 -1.2759 2.3341
C -1.4580 0.8694 3.9558
C 0.7928 -0.4949 -2.0576
H -1.2215 -0.6380 -0.3408
H 1.2756 -0.3689 0.5615
N 0.4962 4.8607 -2.7200
H -2.2385 0.2112 4.3256
H -0.5341 0.7583 4.5128
O -2.4080 0.5981 1.5472
F 0.2157 -1.3737 3.3375
H -1.2668 -2.2485 -2.1965
H -0.5364 -3.4886 -1.1820
C 0.8788 2.7616 -3.5784

Structure: CS(=O)(=O)C(F)(F)[C@@H]1CC[C@H](C#Cc2ccnnc2)CC1